# Tautomers (computed, isolated molecules, 298.15 K, ±1.9 kJ/mol)

tautomer A: tautomer B, ΔH (A to B) (kJ/mol), ΔG (A to B) (kJ/mol), B at equilibrium (%)
- NC(=O)c1cc[nH]c(=O)c1: NC(=O)c1ccnc(O)c1, -7.6, -7.2, 95
- NC(=O)c1cc[nH]c(=O)c1: N=C(O)c1ccnc(O)c1, 39.7, 41.6, <1
- NC(=O)c1cc[nH]c(=O)c1: N=C(O)c1cc[nH]c(=O)c1, 44.2, 45.6, <1